Geometry, computed (isolated molecules, Å, at the energy minimum):

**CSc1ccc(N[C@H]2CCCc3ncc4[nH]ccc4c3N2)cc1, C18H20N4S**

Rotational constants (GHz): 0.368, 0.145, 0.113

43
CSc1ccc(N[C@H]2CCCc3ncc4[nH]ccc4c3N2)cc1
C -1.034 -1.369 6.058
S 0.135 -2.251 4.996
C 0.383 -1.027 3.744
C -0.426 -0.991 2.612
C -0.230 -0.040 1.617
C 0.793 0.907 1.741
N 1.005 1.897 0.787
C 0.442 1.797 -0.529
C 0.778 3.043 -1.329
C 0.506 2.850 -2.818
C -0.828 2.167 -3.111
C -0.828 0.659 -2.960
N -1.710 0.030 -3.775
C -1.796 -1.288 -3.791
C -0.973 -2.055 -2.968
N -0.866 -3.414 -2.789
C 0.084 -3.664 -1.830
C 0.607 -2.483 -1.378
C -0.059 -1.441 -2.101
C 0.017 -0.035 -2.091
N 0.925 0.594 -1.228
C 1.614 0.864 2.876
C 1.412 -0.088 3.860
H -0.588 -0.453 6.437
H -1.264 -2.030 6.891
H -1.947 -1.142 5.514
H -1.213 -1.724 2.501
H -0.869 -0.051 0.745
H 1.925 2.307 0.811
H -0.647 1.725 -0.426
H 0.191 3.873 -0.934
H 1.835 3.283 -1.179
H 1.310 2.262 -3.261
H 0.522 3.826 -3.304
H -1.617 2.606 -2.492
H -1.119 2.356 -4.143
H -2.518 -1.733 -4.465
H -1.401 -4.111 -3.271
H 0.317 -4.673 -1.541
H 1.368 -2.388 -0.623
H 1.293 -0.068 -0.560
H 2.412 1.588 2.980
H 2.057 -0.114 4.727

**C#CCC[P@H]OC, C5H9OP**

Rotational constants (GHz): 6.159, 0.896, 0.817

16
C#CCC[P@H]OC
C 0.130 -1.797 3.439
C 0.025 -1.043 2.504
C -0.127 -0.159 1.350
C -0.719 -0.889 0.142
P -0.930 0.146 -1.350
O 0.577 0.810 -1.371
C 0.964 1.446 -2.584
H 0.226 -2.450 4.270
H -0.773 0.678 1.622
H 0.841 0.262 1.082
H -1.707 -1.287 0.386
H -0.094 -1.740 -0.129
H -1.643 1.188 -0.688
H 2.039 1.591 -2.539
H 0.477 2.416 -2.686
H 0.714 0.828 -3.447

**CN[C@]1(CBr)C[C@H](N[C@]2(S)CCS[C@@H](C#N)[C@@H]2B(O)O)[C@@H](OC)O1, C13H23BBrN3O4S2**

Rotational constants (GHz): 0.332, 0.084, 0.083

47
CN[C@]1(CBr)C[C@H](N[C@]2(S)CCS[C@@H](C#N)[C@@H]2B(O)O)[C@@H](OC)O1
C 2.541 -2.591 2.362
N 1.274 -3.277 2.135
C 0.199 -2.485 1.639
C -1.077 -3.320 1.618
Br -1.615 -3.895 3.393
C 0.447 -1.916 0.242
C -0.398 -0.644 0.188
N 0.259 0.353 -0.631
C -0.404 1.567 -1.022
S -0.586 2.739 0.432
C -1.799 1.281 -1.578
C -1.767 0.343 -2.776
S -0.872 1.042 -4.181
C 0.684 1.411 -3.309
C 1.556 2.086 -4.269
N 2.240 2.666 -4.999
C 0.476 2.296 -2.060
B 1.870 2.791 -1.457
O 2.349 4.053 -1.602
O 2.662 1.886 -0.811
C -0.644 -0.313 1.678
O -2.030 -0.321 1.875
C -2.390 0.065 3.193
O 0.013 -1.297 2.438
H 2.436 -1.678 2.951
H 3.203 -3.275 2.887
H 3.017 -2.345 1.415
H 0.974 -3.730 2.988
H -1.911 -2.739 1.240
H -0.926 -4.223 1.036
H 1.501 -1.656 0.149
H 0.204 -2.623 -0.548
H -1.374 -0.860 -0.242
H 1.209 0.531 -0.331
H -1.174 3.731 -0.248
H -2.249 2.230 -1.873
H -2.423 0.862 -0.788
H -1.328 -0.619 -2.515
H -2.776 0.168 -3.147
H 1.153 0.473 -3.012
H -0.087 3.176 -2.388
H 1.792 4.633 -2.120
H 3.486 2.282 -0.516
H -0.231 0.648 1.994
H -3.474 0.050 3.241
H -2.030 1.075 3.403
H -1.981 -0.631 3.925

**CN[C@]1(CBr)C[C@H](N[C@@]2(S)CCS[C@H](C#N)[C@H]2B(O)O)[C@@H](OC)O1, C13H23BBrN3O4S2**

Rotational constants (GHz): 0.318, 0.086, 0.082

47
CN[C@]1(CBr)C[C@H](N[C@@]2(S)CCS[C@H](C#N)[C@H]2B(O)O)[C@@H](OC)O1
C 4.425 0.462 2.917
N 3.043 0.906 2.777
C 2.515 0.939 1.460
C 3.391 1.744 0.508
Br 3.642 3.579 1.077
C 1.057 1.373 1.452
C 0.458 0.705 0.219
N -0.910 0.260 0.478
C -1.874 0.315 -0.608
S -2.026 2.107 -1.095
C -1.339 -0.517 -1.776
C -2.342 -0.748 -2.890
S -3.747 -1.733 -2.325
C -4.298 -0.604 -1.007
C -4.963 0.551 -1.618
N -5.483 1.453 -2.123
C -3.186 -0.238 -0.002
B -2.839 -1.475 0.955
O -2.854 -1.235 2.295
O -2.628 -2.745 0.516
C 1.422 -0.464 -0.065
O 1.909 -0.319 -1.373
C 2.733 -1.405 -1.762
O 2.453 -0.405 0.892
H 4.638 -0.470 2.387
H 5.100 1.238 2.563
H 4.628 0.315 3.975
H 2.432 0.349 3.357
H 2.942 1.780 -0.478
H 4.378 1.299 0.432
H 0.947 2.454 1.452
H 0.583 0.972 2.351
H 0.498 1.380 -0.639
H -1.288 0.750 1.281
H -3.045 2.025 -1.955
H -0.455 -0.024 -2.181
H -1.020 -1.485 -1.380
H -2.710 0.186 -3.317
H -1.893 -1.325 -3.696
H -5.073 -1.161 -0.477
H -3.589 0.550 0.641
H -2.652 -2.029 2.797
H -2.748 -2.828 -0.438
H 0.940 -1.439 0.046
H 3.624 -1.465 -1.137
H 3.021 -1.230 -2.794
H 2.184 -2.348 -1.692

**CN[C@]1(CBr)C[C@@H](N[C@]2(S)CCS[C@H](C#N)[C@H]2B(O)O)[C@H](OC)O1, C13H23BBrN3O4S2**

Rotational constants (GHz): 0.277, 0.096, 0.095

47
CN[C@]1(CBr)C[C@@H](N[C@]2(S)CCS[C@H](C#N)[C@H]2B(O)O)[C@H](OC)O1
C -2.458 -0.021 2.477
N -1.205 0.579 2.912
C -0.738 1.757 2.182
C -1.336 2.947 2.906
Br -0.932 4.668 2.103
C -0.932 1.700 0.667
C 0.183 0.740 0.271
N 0.695 0.815 -1.095
C 0.166 -0.182 -2.044
S 0.712 0.361 -3.712
C -1.362 -0.304 -2.037
C -1.943 -1.204 -3.131
S -0.918 -2.645 -3.551
C 0.007 -2.784 -2.005
C -0.900 -3.111 -0.899
N -1.621 -3.291 -0.011
C 0.841 -1.529 -1.675
B 2.375 -1.618 -2.088
O 3.213 -0.579 -1.857
O 2.848 -2.792 -2.585
C 1.272 1.037 1.308
O 1.741 -0.184 1.795
C 2.879 -0.040 2.634
O 0.674 1.823 2.322
H -2.742 -0.789 3.192
H -3.247 0.730 2.473
H -2.420 -0.486 1.485
H -0.459 -0.103 2.924
H -2.418 2.869 2.937
H -0.936 2.972 3.913
H -1.923 1.368 0.366
H -0.749 2.690 0.248
H -0.142 -0.283 0.466
H 0.552 1.745 -1.471
H -0.046 1.468 -3.728
H -1.793 0.695 -2.149
H -1.674 -0.678 -1.060
H -2.033 -0.652 -4.065
H -2.932 -1.547 -2.832
H 0.677 -3.630 -2.156
H 0.912 -1.505 -0.581
H 2.707 0.181 -1.531
H 3.794 -2.756 -2.750
H 2.103 1.618 0.896
H 3.693 0.446 2.091
H 2.635 0.544 3.521
H 3.184 -1.040 2.924

**COC(=O)[C@H](O)CC(=O)Cc1cccs1, C10H12O4S**

Rotational constants (GHz): 1.233, 0.260, 0.241

27
COC(=O)[C@H](O)CC(=O)Cc1cccs1
C -2.522 -3.596 0.480
O -2.316 -2.179 0.578
C -2.273 -1.551 -0.591
O -2.494 -2.061 -1.662
C -1.970 -0.070 -0.446
O -1.917 0.513 -1.725
C -0.656 0.190 0.282
C 0.483 -0.429 -0.507
O 0.532 -1.628 -0.676
C 1.516 0.504 -1.106
C 2.184 1.355 -0.071
C 2.082 2.707 0.109
C 2.832 3.179 1.222
C 3.486 2.172 1.871
S 3.197 0.655 1.133
H -3.464 -3.805 -0.020
H -2.538 -3.957 1.501
H -1.705 -4.044 -0.077
H -2.787 0.368 0.136
H -2.189 -0.180 -2.343
H -0.686 -0.262 1.272
H -0.521 1.265 0.388
H 0.987 1.160 -1.802
H 2.230 -0.100 -1.663
H 1.492 3.338 -0.539
H 2.887 4.214 1.522
H 4.126 2.241 2.734